Bond dissociation enthalpies, computed (isolated molecules, 298.15 K, ±0.5 kcal/mol)

ethyloxirane, CCC1CO1

bond	radicals formed	bond dissociation enthalpy (kcal/mol)
C-C	methyl radical, [CH3] + [CH2]C1CO1	87.7
C-C	ethyl radical, [CH2]C + [CH]1CO1	95.8
C-H	[CH2]CC1CO1 + hydrogen atom, [H]	101.8
C-H	C[CH]C1CO1 + hydrogen atom, [H]	96.7
C-H	CC[C]1CO1 + hydrogen atom, [H]	102.5
C-H	CCC1[CH]O1 + hydrogen atom, [H]	103.6

CC(=O)Nc1ccncc1C(N)=O

bond	radicals formed	bond dissociation enthalpy (kcal/mol)
C-C	methyl radical, [CH3] + NC(=O)c1cnccc1N[C]=O	89.4
C-N	acetyl radical, C[C]=O + [NH]c1ccncc1C(N)=O	89.0
C-N	CC([NH])=O + NC(=O)c1[c]ccnc1	113.8
C-C	CC(=O)Nc1[c]cncc1 + N[C]=O	105.5
C-N	CC(=O)Nc1ccncc1[C]=O + amino radical, [NH2]	99.5
C-H	[CH2]C(=O)Nc1ccncc1C(N)=O + hydrogen atom, [H]	97.8
N-H	CC(=O)[N]c1ccncc1C(N)=O + hydrogen atom, [H]	104.6
C-H	CC(=O)Nc1[c]cncc1C(N)=O + hydrogen atom, [H]	113.5
C-H	CC(=O)Nc1c[c]ncc1C(N)=O + hydrogen atom, [H]	108.2
C-H	CC(=O)Nc1ccn[c]c1C(N)=O + hydrogen atom, [H]	103.3
N-H	CC(=O)Nc1ccncc1C([NH])=O + hydrogen atom, [H]	111.9

NCNC1CCC2CNCCC2(C(=O)c2nn[nH]n2)OC1

bond	radicals formed	bond dissociation enthalpy (kcal/mol)
C-N	amino radical, [NH2] + [CH2]NC1CCC2CNCCC2(C(=O)c2nn[nH]n2)OC1	80.2
C-N	[CH2]N + [NH]C1CCC2CNCCC2(C(=O)c2nn[nH]n2)OC1	76.5
C-N	[NH]CN + O=C(c1nn[nH]n1)C12CCNCC1CC[CH]CO2	78.6
C-C	NCNC1CCC2CNCC[C]2OC1 + O=[C]c1nn[nH]n1	78.0
C-C	NCNC1CCC2CNCCC2([C]=O)OC1 + [c]1nn[nH]n1	99.7
N-H	[NH]CNC1CCC2CNCCC2(C(=O)c2nn[nH]n2)OC1 + hydrogen atom, [H]	101.5
C-H	N[CH]NC1CCC2CNCCC2(C(=O)c2nn[nH]n2)OC1 + hydrogen atom, [H]	91.1
N-H	NC[N]C1CCC2CNCCC2(C(=O)c2nn[nH]n2)OC1 + hydrogen atom, [H]	94.4
C-H	NCN[C]1CCC2CNCCC2(C(=O)c2nn[nH]n2)OC1 + hydrogen atom, [H]	87.3
C-H	NCNC1[CH]CC2CNCCC2(C(=O)c2nn[nH]n2)OC1 + hydrogen atom, [H]	97.1
C-H	NCNC1C[CH]C2CNCCC2(C(=O)c2nn[nH]n2)OC1 + hydrogen atom, [H]	95.5
C-H	NCNC1CC[C]2CNCCC2(C(=O)c2nn[nH]n2)OC1 + hydrogen atom, [H]	93.4
C-H	NCNC1CCC2[CH]NCCC2(C(=O)c2nn[nH]n2)OC1 + hydrogen atom, [H]	91.9
N-H	NCNC1CCC2C[N]CCC2(C(=O)c2nn[nH]n2)OC1 + hydrogen atom, [H]	93.4
C-H	NCNC1CCC2CN[CH]CC2(C(=O)c2nn[nH]n2)OC1 + hydrogen atom, [H]	90.2
C-H	NCNC1CCC2CNC[CH]C2(C(=O)c2nn[nH]n2)OC1 + hydrogen atom, [H]	98.4
N-H	NCNC1CCC2CNCCC2(C(=O)C2=N[N]N=N2)OC1 + hydrogen atom, [H]	111.9
C-H	NCNC1[CH]OC2(C(=O)c3nn[nH]n3)CCNCC2CC1 + hydrogen atom, [H]	97.7

pyrrolidine, C1CCNC1

bond	radicals formed	bond dissociation enthalpy (kcal/mol)
C-H	[CH]1CCNC1 + hydrogen atom, [H]	97.3
C-H	[CH]1CCCN1 + hydrogen atom, [H]	90.5
N-H	C1CC[N]C1 + hydrogen atom, [H]	91.4